## Computed conformers (isolated molecules, atoms numbered as in the SMILES, hydrogens last, ±0.1 kcal/mol)

### C=C[C@@H](C#N)OC/C=C/[C@@H]1CO1

conformer  shape                                                                                       ΔE (kcal/mol)
1          C1-C2-C3-C4 -124°; C2-C3-O6-C7 179°; C3-O6-C7-C8 -61°; O6-C7-C8-C9 119°; C8-C9-C10-C11 70°  0.00
2          C1-C2-C3-C4 2°; C2-C3-O6-C7 170°; C3-O6-C7-C8 -178°; O6-C7-C8-C9 1°; C8-C9-C10-C11 71°      0.15
3          C1-C2-C3-C4 -127°; C2-C3-O6-C7 165°; C3-O6-C7-C8 -79°; O6-C7-C8-C9 -9°; C8-C9-C10-C11 71°   0.64
4          C1-C2-C3-C4 3°; C2-C3-O6-C7 170°; C3-O6-C7-C8 180°; O6-C7-C8-C9 121°; C8-C9-C10-C11 69°     0.73

### C=C[C@@H](C#N)OC/C=C/[C@H]1CO1

conformer  shape                                                                                         ΔE (kcal/mol)
1          C1-C2-C3-C4 -125°; C2-C3-O6-C7 178°; C3-O6-C7-C8 -61°; O6-C7-C8-C9 121°; C8-C9-C10-C11 -67°   0.00
2          C1-C2-C3-C4 0°; C2-C3-O6-C7 153°; C3-O6-C7-C8 69°; O6-C7-C8-C9 -120°; C8-C9-C10-C11 -66°      0.01
3          C1-C2-C3-C4 1°; C2-C3-O6-C7 -66°; C3-O6-C7-C8 175°; O6-C7-C8-C9 -1°; C8-C9-C10-C11 -70°       0.40
4          C1-C2-C3-C4 1°; C2-C3-O6-C7 -64°; C3-O6-C7-C8 -176°; O6-C7-C8-C9 -120°; C8-C9-C10-C11 -69°    0.83
5          C1-C2-C3-C4 116°; C2-C3-O6-C7 175°; C3-O6-C7-C8 -175°; O6-C7-C8-C9 -121°; C8-C9-C10-C11 -69°  1.11

### C=C[C@@H](C#N)OC/C=C\[C@@H]1CO1

conformer  shape                                                                                         ΔE (kcal/mol)
1          C1-C2-C3-C4 117°; C2-C3-O6-C7 -178°; C3-O6-C7-C8 -61°; O6-C7-C8-C9 117°; C8-C9-C10-C11 -149°  0.00
2          C1-C2-C3-C4 -124°; C2-C3-O6-C7 178°; C3-O6-C7-C8 -62°; O6-C7-C8-C9 115°; C8-C9-C10-C11 -149°  0.04
3          C1-C2-C3-C4 1°; C2-C3-O6-C7 158°; C3-O6-C7-C8 83°; O6-C7-C8-C9 -118°; C8-C9-C10-C11 100°      0.12
4          C1-C2-C3-C4 -127°; C2-C3-O6-C7 160°; C3-O6-C7-C8 83°; O6-C7-C8-C9 -118°; C8-C9-C10-C11 100°   0.59
5          C1-C2-C3-C4 2°; C2-C3-O6-C7 168°; C3-O6-C7-C8 -178°; O6-C7-C8-C9 156°; C8-C9-C10-C11 85°      1.49

### C=C[C@@H](C#N)OC/C=C\[C@H]1CO1

conformer  shape                                                                                        ΔE (kcal/mol)
1          C1-C2-C3-C4 -6°; C2-C3-O6-C7 -65°; C3-O6-C7-C8 -96°; O6-C7-C8-C9 134°; C8-C9-C10-C11 -95°    0.00
2          C1-C2-C3-C4 -126°; C2-C3-O6-C7 172°; C3-O6-C7-C8 -64°; O6-C7-C8-C9 -45°; C8-C9-C10-C11 137°  0.05
3          C1-C2-C3-C4 4°; C2-C3-O6-C7 169°; C3-O6-C7-C8 -179°; O6-C7-C8-C9 126°; C8-C9-C10-C11 -90°    0.74
4          C1-C2-C3-C4 -128°; C2-C3-O6-C7 156°; C3-O6-C7-C8 85°; O6-C7-C8-C9 -99°; C8-C9-C10-C11 -80°   1.12
5          C1-C2-C3-C4 -1°; C2-C3-O6-C7 -66°; C3-O6-C7-C8 179°; O6-C7-C8-C9 -122°; C8-C9-C10-C11 60°    1.35

### NC[C@@H]1CO[C@@H](Cl)C1

conformer  shape                                ΔE (kcal/mol)
1          H9-N1-C2-C3 -67°; N1-C2-C3-C4 -63°   0.00
2          H9-N1-C2-C3 -178°; N1-C2-C3-C4 176°  0.35
3          H9-N1-C2-C3 -60°; N1-C2-C3-C4 64°    0.75
4          H9-N1-C2-C3 58°; N1-C2-C3-C4 -180°   0.76
5          H9-N1-C2-C3 83°; N1-C2-C3-C4 62°     0.80

### Cc1cccc2c1[C@@H](N(C)COC(F)(F)F)SCC2

conformer  shape                                                                              ΔE (kcal/mol)
1          C7-C8-N9-C10 -165°; C8-N9-C11-O12 84°; N9-C11-O12-C13 176°; C11-O12-C13-F14 -61°   0.00
2          C7-C8-N9-C10 -48°; C8-N9-C11-O12 65°; N9-C11-O12-C13 -176°; C11-O12-C13-F14 -179°  0.09
3          C7-C8-N9-C10 -46°; C8-N9-C11-O12 67°; N9-C11-O12-C13 -157°; C11-O12-C13-F14 -176°  0.11
4          C7-C8-N9-C10 -169°; C8-N9-C11-O12 80°; N9-C11-O12-C13 168°; C11-O12-C13-F14 58°    1.09
5          C7-C8-N9-C10 59°; C8-N9-C11-O12 156°; N9-C11-O12-C13 -64°; C11-O12-C13-F14 83°     2.20